Calculated geometry (isolated molecules, Å, at the energy minimum)

**CC(C)[C@]12C[C@H](O)N[C@H]1S[C@H]([Si](C)(C)C(C)C)N2, C13H28N2OSSi**

46
C13H28N2OSSi
H 2.373 2.786 3.487
C 2.130 2.431 2.483
C -2.761 -1.477 1.075
S -0.832 1.216 0.909
N -3.239 -0.176 0.645
C -3.467 -0.691 -2.556
H -1.581 -1.673 -2.790
H 1.834 2.343 -0.702
H -2.578 1.262 -0.716
H 4.160 -1.146 0.223
H -3.720 -0.842 -3.605
C -2.176 0.466 -0.093
H 4.658 1.410 1.845
H 1.059 2.561 2.334
H -0.260 0.299 -3.344
H 2.733 -1.799 -0.592
H 3.540 1.896 -0.637
H 2.645 3.080 1.773
C -1.335 0.409 -3.211
H -2.117 -1.423 1.959
H -1.134 -2.582 0.118
Si 2.156 0.268 0.617
H 2.941 -2.026 1.144
C 3.088 -1.323 0.323
H 0.256 0.109 -1.474
H -4.501 -2.214 0.780
C -1.984 -1.959 -0.149
H -1.777 0.422 -4.207
H -3.972 -1.461 -1.975
C 2.527 1.502 -0.737
C -1.513 -0.702 -0.912
H 0.103 -0.987 1.211
C 2.575 0.976 2.310
H 2.045 0.363 3.048
H -1.528 1.382 -2.754
H 4.421 -0.175 2.578
N -0.055 -0.604 -0.825
H 2.456 1.040 -1.724
H -2.652 -2.558 -0.766
C 4.078 0.858 2.589
O -3.830 -2.299 1.465
H -3.574 0.383 1.418
C 0.315 -0.175 0.509
H -3.876 0.271 -2.249
C -1.950 -0.724 -2.389
H 4.319 1.283 3.565

Rotational constants (GHz): 0.580, 0.216, 0.195

**CC(C)[C@]12C[C@H](OC(F)(F)F)[C@H](OC(F)(F)F)CN[C@H]1C[C@H]2Cl, C13H18ClF6NO2**

41
C13H18ClF6NO2
C -0.181 1.370 0.222
H -0.823 2.320 -2.435
C 1.045 -0.862 -0.411
H -1.183 1.541 2.122
H 0.737 0.827 -1.618
C 2.796 -1.783 -1.698
C 0.323 -1.959 0.359
C -0.458 0.862 1.671
C 0.186 0.322 -0.825
H 1.090 1.800 3.050
C -1.053 -3.611 -0.589
H -1.407 3.071 0.462
H 0.761 3.185 1.018
F 3.604 -0.722 -1.601
H -0.724 -0.079 -1.267
H -1.489 -0.526 2.732
F -1.148 -4.295 0.564
H 0.112 3.490 -1.501
F -0.073 -4.189 -1.287
H -2.596 0.884 -1.301
H 1.915 -0.542 0.163
Cl 2.568 2.189 -0.052
O -0.855 -2.304 -0.392
F -2.184 -3.764 -1.253
H -3.398 2.327 -0.700
C -0.866 3.015 -1.596
H 0.987 -2.822 0.399
N -0.972 -0.474 1.869
H -1.593 3.787 -1.848
C 0.973 1.289 2.097
F 3.036 -2.384 -2.848
F 3.155 -2.615 -0.705
C -2.619 1.598 -0.478
H -0.542 -2.453 2.223
C 1.024 2.147 0.832
H -2.902 1.053 0.423
H 0.885 -1.434 2.335
C -0.052 -1.587 1.783
H 1.693 0.476 2.043
O 1.503 -1.454 -1.653
C -1.277 2.305 -0.311

Rotational constants (GHz): 0.286, 0.205, 0.152

**CC(C)[C@]12CC[C@H](N(/C=N/O)C[C@H]3CNC[C@@H]3NO)[C@H]1CCSC2, C17H32N4O2S**

56
C17H32N4O2S
H 1.950 -2.532 -3.361
H 1.310 -4.182 0.732
N -0.757 -0.149 -1.213
O 1.254 -1.892 -3.522
H -1.608 4.642 -0.545
C -2.033 0.490 -1.539
H -0.496 -2.751 -0.323
O 1.137 3.744 -1.328
H 1.412 1.441 0.126
H 1.519 -0.944 -0.069
H 1.884 -2.906 -0.340
H -4.043 1.871 -2.422
C 0.884 -1.557 1.906
C -1.815 4.054 -1.436
C -0.986 -2.103 0.402
C 0.851 -0.562 0.701
C -1.849 1.792 -2.310
H 1.984 -0.437 3.415
N -3.165 3.499 -1.402
H 2.321 0.789 1.463
H -0.325 -3.397 2.046
H -1.622 4.669 -2.327
H -1.392 1.590 -3.281
H 1.421 4.480 -1.875
H 2.593 -2.699 3.931
N 0.828 -1.581 -2.198
C 2.082 -3.422 0.597
C 1.316 0.850 1.040
H -2.064 -2.250 0.326
N 0.289 2.995 -2.224
H -3.201 3.015 -3.483
C 2.126 -2.479 1.799
C -0.125 -0.727 -2.281
H -0.465 -0.400 -3.261
H -0.788 2.401 -0.521
H -1.216 -0.020 0.775
C 2.368 -3.310 3.059
H 0.711 -1.455 4.066
C 0.970 -0.797 3.237
H 3.210 -3.984 2.902
C -0.581 -0.650 0.151
H -2.682 -0.190 -2.101
C -0.971 2.788 -1.527
H 0.938 2.481 2.400
H 1.497 -3.925 3.293
H -1.155 -1.926 2.536
C -3.180 2.533 -2.497
H -2.537 0.717 -0.600
H 0.753 2.091 -2.274
C 0.413 1.615 2.003
C -0.450 -2.341 1.813
H -3.877 4.209 -1.505
H 2.985 -1.809 1.669
S -0.182 0.585 3.381
H -0.479 1.980 1.494
H 3.036 -3.943 0.506

Rotational constants (GHz): 0.320, 0.157, 0.131

**CC(C)[C@]12CC[C@H]1C[C@H]1C[C@@H](S(C)(=O)=O)O[C@H]1N2, C13H23NO3S**

41
C13H23NO3S
H -1.713 -1.281 -1.730
H -2.480 2.647 -1.068
C 2.514 -1.689 3.054
C -3.358 0.068 -1.770
C -1.263 0.235 -0.304
H -1.116 3.302 -0.147
H 1.216 2.374 -1.517
C -2.923 -1.643 -0.006
H -2.174 -2.223 0.525
S 2.925 -0.275 2.086
O 4.262 0.148 2.393
C 1.551 0.262 -1.190
H 3.824 -1.571 0.363
H -2.936 1.182 0.877
H 0.389 -1.598 -1.292
C 0.812 -0.936 -0.538
H -0.841 1.256 -2.280
C -2.276 -0.686 -1.001
C 2.945 -0.928 0.395
H -1.312 1.477 1.507
H -3.980 0.657 -1.093
C -0.679 1.377 -1.207
O 1.843 0.671 2.208
H 3.269 -2.455 2.901
H 2.519 -1.350 4.088
C -1.598 2.387 -0.487
N -0.243 -0.565 0.379
H -3.507 -1.088 0.732
H 1.592 0.097 -2.268
H 0.939 1.840 0.132
C -1.894 1.324 0.598
H 1.529 -2.036 2.758
H -4.011 -0.642 -2.276
H 3.716 0.005 -1.378
O 1.807 -1.701 0.146
H 3.253 1.164 -0.138
H -2.948 0.738 -2.524
C 2.976 0.222 -0.611
H 0.171 -0.008 1.119
C 0.800 1.563 -0.917
H -3.603 -2.323 -0.520

Rotational constants (GHz): 0.786, 0.252, 0.240

**CC(C)[C@]12CC[C@H]1C[C@H]1C[C@@H](S(C)(=O)=O)O[C@@H]1N2, C13H23NO3S**

41
C13H23NO3S
H 0.065 -3.310 -1.458
C -0.967 -2.802 0.398
C 2.081 2.076 -0.404
H 2.893 4.518 2.300
H -3.562 -0.144 -1.251
H -0.287 1.397 0.557
C -1.465 -0.945 -1.302
C -2.937 -0.930 -0.830
H 0.160 -2.816 2.247
C 0.173 -3.444 -0.383
H 1.062 -0.175 -1.643
C 1.115 1.981 -1.604
C -2.439 -0.732 0.617
H -2.385 0.324 0.881
S 1.927 3.698 0.366
H -1.632 1.218 -1.402
H 0.396 2.802 -1.583
C 0.418 0.639 0.182
H -1.081 0.471 -2.893
H -1.195 -1.712 -2.027
C -0.818 -3.130 1.882
H 0.207 -4.516 -0.186
N 0.179 -0.675 0.688
H 3.131 1.968 -0.675
H -3.434 -1.887 -0.968
C -1.051 -1.283 0.170
H -0.892 -4.206 2.040
O 2.468 4.659 -0.554
C -0.995 0.425 -1.806
C 0.420 0.652 -1.327
H 1.124 -3.007 -0.080
H -1.586 -2.651 2.491
H -1.914 -3.227 0.051
C 2.993 3.576 1.766
O 1.738 1.074 0.529
H 4.015 3.439 1.423
H 1.647 2.013 -2.549
O 0.580 3.844 0.844
H 2.663 2.743 2.380
H 0.140 -0.657 1.701
H -2.955 -1.269 1.410

Rotational constants (GHz): 0.849, 0.211, 0.198